## Electron affinities of radicals, calculated (gas phase, 298.15 K, ±0.02 eV)

radical: anion, electron affinity (eV)
CSC1C[C](C(C)=O)CO1: CSC1C[C-](C(C)=O)CO1, 1.791
[CH2]C(=O)C1COC(SC)C1: [CH2-]C(=O)C1COC(SC)C1, 2.198
[CH2]S(=O)(=O)CNC(=O)C(N)C#N: [CH2-]S(=O)(=O)CNC(=O)C(N)C#N, 2.879
CS(=O)(=O)[CH]NC(=O)C(N)C#N: CS(=O)(=O)[CH-]NC(=O)C(N)C#N, 2.330
CS(=O)(=O)C[N]C(=O)C(N)C#N: CS(=O)(=O)C[N-]C(=O)C(N)C#N, 4.147
CS(=O)(=O)CNC(=O)[C](N)C#N: CS(=O)(=O)CNC(=O)[C-](N)C#N, 2.724
O=CC1=C[N]c2cc(Cl)ccc21: O=Cc1c[n-]c2cc(Cl)ccc12, 3.421